Conformers of CCNC(=O)[C@H](N)C(=O)OC (computed, isolated molecules, atoms numbered as in the SMILES, hydrogens last, machine-learned potential, ±0.004 eV)

conformer	shape	ΔE (eV)
1	C1-C2-N3-C4 -82°; C2-N3-C4-O5 -3°; N3-C4-C6-N7 -22°; C4-C6-N7-H19 -86°; C4-C6-C8-O9 90°; hydrogen bond N3-H···N7 2.16 Å	0.000
2	C1-C2-N3-C4 150°; C2-N3-C4-O5 -1°; N3-C4-C6-N7 -20°; C4-C6-N7-H19 -87°; C4-C6-C8-O9 90°; hydrogen bond N3-H···N7 2.15 Å	0.025
3	C1-C2-N3-C4 -151°; C2-N3-C4-O5 2°; N3-C4-C6-N7 174°; C4-C6-N7-H19 -88°; C4-C6-C8-O9 -68°; hydrogen bond N3-H···O9 2.10 Å	0.062
4	C1-C2-N3-C4 166°; C2-N3-C4-O5 -1°; N3-C4-C6-N7 170°; C4-C6-N7-H19 -83°; C4-C6-C8-O9 -71°; hydrogen bond N3-H···O9 2.13 Å	0.063
5	C1-C2-N3-C4 151°; C2-N3-C4-O5 -1°; N3-C4-C6-N7 -22°; C4-C6-N7-H19 162°; C4-C6-C8-O9 -111°	0.086